Electron affinities of radicals, calculated (isolated molecules, 298.15 K, ±2 kJ/mol)

{"radical": "CN(C)CNC(=O)[CH]P(=O)(O)O", "anion": "CN(C)CNC(=O)[CH-]P(=O)(O)O", "electron_affinity_kj_per_mol": 292}
{"radical": "CN(C)CNC(=O)CP([O])(=O)O", "anion": "CN(C)CNC(=O)CP(=O)([O-])O", "electron_affinity_kj_per_mol": 440}
{"radical": "[CH2]S(=O)(=O)c1ccoc1C(=O)N(C(F)(F)F)C1(C)NCCC(Br)S1", "anion": "[CH2-]S(=O)(=O)c1ccoc1C(=O)N(C(F)(F)F)C1(C)NCCC(Br)S1", "electron_affinity_kj_per_mol": 263}
{"radical": "C[Si](C)(C)C=CC=C[NH]", "anion": "C[Si](C)(C)C=CC=C[NH-]", "electron_affinity_kj_per_mol": 171}